## Geometry, calculated (isolated molecules, Å, at the energy minimum)

### C=C(C)CC(=S)C#CC, C8H10S

19
C=C(C)CC(=S)C#CC
H -1.08 0.17 -2.29
C -1.96 0.15 -1.65
C -1.87 0.77 0.76
C -0.86 -1.38 0.07
H -1.58 0.58 1.78
H -1.40 -2.23 -0.35
C 3.17 1.16 1.28
S 0.94 -2.30 -1.82
C 2.22 0.26 0.63
C -1.59 -0.09 -0.22
H -2.59 -0.66 -2.02
H -0.76 -1.51 1.15
C 0.53 -1.38 -0.53
H -2.49 1.09 -1.76
H 3.82 1.62 0.54
C 1.46 -0.50 0.08
H 3.79 0.61 1.98
H -2.39 1.69 0.55
H 2.65 1.95 1.82

Rotational constants (GHz): 1.388, 1.038, 0.667

### CC(C)/C=C\[C@H](O)C=O, C7H12O2

21
CC(C)/C=C\[C@H](O)C=O
O 0.21 3.05 -1.12
C -0.70 1.28 0.20
H -1.45 1.99 0.55
C -0.93 1.28 -2.24
H -1.07 0.02 1.81
H -1.19 0.21 -2.31
C -0.48 0.16 0.91
H 2.11 -1.96 1.62
H -0.88 -2.10 -0.61
H 0.45 -3.04 0.09
C -0.25 -2.23 0.27
H -0.90 -2.52 1.10
H 0.90 1.12 -1.21
H -0.25 3.39 -1.89
H 0.82 -1.42 2.69
H 1.11 -0.66 -0.25
C 0.49 -0.94 0.61
H 1.98 -0.25 2.05
C 1.41 -1.15 1.82
C -0.04 1.67 -1.08
O -1.36 2.10 -3.02

Rotational constants (GHz): 3.077, 0.791, 0.695